**Bond dissociation enthalpies, computed (isolated molecules, 298.15 K, machine-learned potential, ±0.02 eV)**

C[Si](C)(C)CC#Cc1ccc(Cl)cc1:

bond	radicals formed	bond dissociation enthalpy (eV)
C-Si	[CH3] (methyl radical) + C[Si](C)CC#Cc1ccc(Cl)cc1	4.030
C-Si	C[Si](C)C + [CH2]C#Cc1ccc(Cl)cc1	3.459
C-C	[CH2][Si](C)(C)C + [C]#Cc1ccc(Cl)cc1	5.351
C-C	[C]#CC[Si](C)(C)C + Clc1cc[c]cc1	5.979
C-Cl	C[Si](C)(C)CC#Cc1cc[c]cc1 + [Cl] (chlorine atom)	4.213
C-H	[CH2][Si](C)(C)CC#Cc1ccc(Cl)cc1 + [H] (hydrogen atom)	4.389
C-H	C[Si](C)(C)[CH]C#Cc1ccc(Cl)cc1 + [H] (hydrogen atom)	3.713
C-H	C[Si](C)(C)CC#Cc1[c]cc(Cl)cc1 + [H] (hydrogen atom)	4.939
C-H	C[Si](C)(C)CC#Cc1c[c]c(Cl)cc1 + [H] (hydrogen atom)	4.960

Cc1ccc(C#CCC#N)cc1:

bond	radicals formed	bond dissociation enthalpy (eV)
C-C	[CH3] (methyl radical) + N#CCC#Cc1cc[c]cc1	4.501
C-C	Cc1cc[c]cc1 + [C]#CCC#N	6.135
C-C	[C]#Cc1ccc(C)cc1 + [CH2]C#N	4.809
C-C	[CH2]C#Cc1ccc(C)cc1 + [C]#N	4.448
C-H	[CH2]c1ccc(C#CCC#N)cc1 + [H] (hydrogen atom)	3.845
C-H	Cc1[c]cc(C#CCC#N)cc1 + [H] (hydrogen atom)	4.892
C-H	Cc1c[c]c(C#CCC#N)cc1 + [H] (hydrogen atom)	4.929
C-H	Cc1ccc(C#C[CH]C#N)cc1 + [H] (hydrogen atom)	3.487

Cc1ccc(C#CCC(N)=O)cc1:

bond	radicals formed	bond dissociation enthalpy (eV)
C-C	[CH3] (methyl radical) + NC(=O)CC#Cc1cc[c]cc1	4.500
C-C	Cc1cc[c]cc1 + [C]#CCC(N)=O	6.107
C-C	[C]#Cc1ccc(C)cc1 + [CH2]C(N)=O	5.165
C-C	[CH2]C#Cc1ccc(C)cc1 + N[C]=O	3.208
C-N	Cc1ccc(C#CC[C]=O)cc1 + [NH2] (amino radical)	4.400
C-H	[CH2]c1ccc(C#CCC(N)=O)cc1 + [H] (hydrogen atom)	3.842
C-H	Cc1[c]cc(C#CCC(N)=O)cc1 + [H] (hydrogen atom)	4.888
C-H	Cc1c[c]c(C#CCC(N)=O)cc1 + [H] (hydrogen atom)	4.926
C-H	Cc1ccc(C#C[CH]C(N)=O)cc1 + [H] (hydrogen atom)	3.620
N-H	Cc1ccc(C#CCC([NH])=O)cc1 + [H] (hydrogen atom)	4.968

Cc1ccc(CC#C[SiH3])cc1:

bond	radicals formed	bond dissociation enthalpy (eV)
C-C	[CH3] (methyl radical) + [SiH3]C#CCc1cc[c]cc1	4.466
C-C	Cc1cc[c]cc1 + [CH2]C#C[SiH3]	3.906
C-C	[CH2]c1ccc(C)cc1 + [C]#C[SiH3]	4.803
C-Si	[C]#CCc1ccc(C)cc1 + [SiH3]	5.527
C-H	[CH2]c1ccc(CC#C[SiH3])cc1 + [H] (hydrogen atom)	3.880
C-H	Cc1[c]cc(CC#C[SiH3])cc1 + [H] (hydrogen atom)	4.881
C-H	Cc1c[c]c(CC#C[SiH3])cc1 + [H] (hydrogen atom)	4.888
C-H	Cc1ccc([CH]C#C[SiH3])cc1 + [H] (hydrogen atom)	3.375
Si-H	Cc1ccc(CC#C[SiH2])cc1 + [H] (hydrogen atom)	3.938

ClC#CCc1ccccc1:

bond	radicals formed	bond dissociation enthalpy (eV)
C-Cl	[Cl] (chlorine atom) + [C]#CCc1ccccc1	4.744
C-C	[C]#CCl + [CH2]c1ccccc1 (benzyl radical)	4.816
C-C	[CH2]C#CCl + [c]1ccccc1 (phenyl radical)	3.911
C-H	ClC#C[CH]c1ccccc1 + [H] (hydrogen atom)	3.406
C-H	ClC#CCc1[c]cccc1 + [H] (hydrogen atom)	4.892
C-H	ClC#CCc1c[c]ccc1 + [H] (hydrogen atom)	4.887
C-H	ClC#CCc1cc[c]cc1 + [H] (hydrogen atom)	4.899

ClCCC#Cc1ccc(Cl)cc1:

bond	radicals formed	bond dissociation enthalpy (eV)
C-Cl	[Cl] (chlorine atom) + [CH2]CC#Cc1ccc(Cl)cc1	3.699
C-C	[CH2]Cl + [CH2]C#Cc1ccc(Cl)cc1	3.223
C-C	[CH2]CCl + [C]#Cc1ccc(Cl)cc1	5.288
C-C	[C]#CCCCl + Clc1cc[c]cc1	6.089
C-Cl	ClCCC#Cc1cc[c]cc1 + [Cl] (chlorine atom)	4.206
C-H	Cl[CH]CC#Cc1ccc(Cl)cc1 + [H] (hydrogen atom)	4.275
C-H	ClC[CH]C#Cc1ccc(Cl)cc1 + [H] (hydrogen atom)	3.751
C-H	ClCCC#Cc1[c]cc(Cl)cc1 + [H] (hydrogen atom)	4.946
C-H	ClCCC#Cc1c[c]c(Cl)cc1 + [H] (hydrogen atom)	4.969